Computed conformers (isolated molecules, atoms numbered as in the SMILES, hydrogens last, from a machine-learned potential, ±0.1 kcal/mol)

N#C[C@@H]([SiH3])CCCO

conformer: shape | relative energy (kcal/mol)
1: C2-C3-C5-C6 61°; C3-C5-C6-C7 -180°; C5-C6-C7-O8 -61°; C6-C7-O8-H19 -179° | 0.00
2: C2-C3-C5-C6 75°; C3-C5-C6-C7 -60°; C5-C6-C7-O8 -55°; C6-C7-O8-H19 103° | 0.00
3: C2-C3-C5-C6 52°; C3-C5-C6-C7 64°; C5-C6-C7-O8 -66°; C6-C7-O8-H19 -60° | 0.09
4: C2-C3-C5-C6 62°; C3-C5-C6-C7 81°; C5-C6-C7-O8 -61°; C6-C7-O8-H19 -174° | 0.62
5: C2-C3-C5-C6 62°; C3-C5-C6-C7 -178°; C5-C6-C7-O8 -63°; C6-C7-O8-H19 80° | 1.15

19
N#C[C@@H]([SiH3])CCCO conformer 1, 0.00 kcal/mol
N -0.7132 -1.7654 2.6894
C -0.8121 -1.4606 1.5766
C -0.9631 -1.0299 0.1919
Si -2.7950 -0.7267 -0.1783
C -0.1124 0.2183 -0.1003
C 1.3771 -0.0222 0.1014
C 2.1996 1.2140 -0.1812
O 1.9959 1.5689 -1.5440
H -0.6304 -1.8532 -0.4470
H -3.5745 -1.9410 0.1155
H -2.9110 -0.3803 -1.6069
H -3.2649 0.3964 0.6514
H -0.2920 0.5297 -1.1292
H -0.4436 1.0351 0.5459
H 1.7111 -0.8245 -0.5602
H 1.5669 -0.3431 1.1277
H 3.2558 1.0097 0.0095
H 1.8844 2.0294 0.4776
H 2.5215 2.3453 -1.7397

19
N#C[C@@H]([SiH3])CCCO conformer 2, 0.00 kcal/mol
N 0.0802 2.3842 1.1064
C -0.0186 1.6178 0.2431
C -0.0641 0.6317 -0.8265
Si 1.0143 1.2449 -2.2606
C 0.4080 -0.7545 -0.3382
C -0.6010 -1.5080 0.5226
C -1.0148 -0.7971 1.8034
O 0.1041 -0.4585 2.6048
H -1.0949 0.5731 -1.1879
H 0.5640 2.5777 -2.6942
H 0.8760 0.2715 -3.3590
H 2.4128 1.2978 -1.8025
H 0.6352 -1.3639 -1.2153
H 1.3401 -0.6318 0.2140
H -1.5016 -1.7167 -0.0622
H -0.1621 -2.4711 0.7887
H -1.6463 -1.4674 2.3870
H -1.6098 0.0909 1.5809
H 0.2783 0.4795 2.4954

19
N#C[C@@H]([SiH3])CCCO conformer 3, 0.09 kcal/mol
N 2.6859 -0.8350 0.4598
C 1.7228 -0.5524 -0.1181
C 0.4937 -0.2139 -0.8222
Si 0.4555 -1.0569 -2.5145
C -0.7440 -0.5841 0.0218
C -0.7392 -0.0445 1.4494
C -0.7677 1.4699 1.5666
O 0.4091 2.1011 1.0793
H 0.5149 0.8662 -0.9773
H 1.6317 -0.6609 -3.3065
H -0.7824 -0.6299 -3.1938
H 0.4361 -2.5180 -2.3207
H -0.8306 -1.6721 0.0612
H -1.6271 -0.2153 -0.5049
H -1.6180 -0.4368 1.9665
H 0.1323 -0.4308 1.9855
H -1.5833 1.8797 0.9705
H -0.9463 1.7522 2.6074
H 1.1565 1.7814 1.5900

19
N#C[C@@H]([SiH3])CCCO conformer 4, 0.62 kcal/mol
N -1.8194 -1.3236 -2.2201
C -1.1780 -0.5592 -1.6325
C -0.4148 0.4250 -0.8762
Si -0.9706 2.1638 -1.3673
C -0.5659 0.1879 0.6398
C -0.0317 -1.1615 1.1191
C 1.4675 -1.1969 1.3210
O 2.1132 -0.9163 0.0824
H 0.6348 0.3110 -1.1522
H -0.8040 2.3576 -2.8174
H -0.1355 3.1301 -0.6281
H -2.3843 2.3424 -0.9888
H -0.0472 0.9926 1.1669
H -1.6230 0.2701 0.8973
H -0.3252 -1.9460 0.4191
H -0.4904 -1.4055 2.0789
H 1.7620 -2.1828 1.6883
H 1.7557 -0.4536 2.0714
H 3.0568 -1.0353 0.1983

Sc1ccc2ncncc2c1CCCc1nncnc1Cl

1: H22-S1-C2-C3 -1°; C10-C11-C12-C13 76°; C11-C12-C13-C14 63°; C12-C13-C14-C15 70°; C13-C14-C15-N16 13° | 0.00
2: H22-S1-C2-C3 7°; C10-C11-C12-C13 96°; C11-C12-C13-C14 -69°; C12-C13-C14-C15 73°; C13-C14-C15-N16 31° | 0.23
3: H22-S1-C2-C3 -104°; C10-C11-C12-C13 98°; C11-C12-C13-C14 -43°; C12-C13-C14-C15 79°; C13-C14-C15-N16 39° | 0.41
4: H22-S1-C2-C3 -3°; C10-C11-C12-C13 91°; C11-C12-C13-C14 167°; C12-C13-C14-C15 -65°; C13-C14-C15-N16 101° | 0.46
5: H22-S1-C2-C3 2°; C10-C11-C12-C13 86°; C11-C12-C13-C14 -179°; C12-C13-C14-C15 177°; C13-C14-C15-N16 98° | 1.23